# Conformers, calculated (isolated molecules, atoms numbered as in the SMILES, hydrogens last, ±0.004 eV)

## N[C@@H]1C[C@@H](F)CO1

{"conformer": "1", "shape": "H8-N1-C2-C3 -179°", "relative_energy_ev": 0.000}
{"conformer": "2", "shape": "H8-N1-C2-C3 -179°", "relative_energy_ev": 0.086}
{"conformer": "3", "shape": "H8-N1-C2-C3 36°", "relative_energy_ev": 0.172}

## N[C@@H]1C[C@H](F)CO1

{"conformer": "1", "shape": "H8-N1-C2-C3 56°", "relative_energy_ev": 0.000}
{"conformer": "2", "shape": "H8-N1-C2-C3 -179°", "relative_energy_ev": 0.110}
{"conformer": "3", "shape": "H8-N1-C2-C3 -175°", "relative_energy_ev": 0.145}
{"conformer": "4", "shape": "H8-N1-C2-C3 39°", "relative_energy_ev": 0.283}

## CCC(=O)Nc1cccc(C(C)C)c1

{"conformer": "1", "shape": "C1-C2-C3-O4 21°; C2-C3-N5-C6 -176°; C3-N5-C6-C7 178°; C9-C10-C11-C12 119°", "relative_energy_ev": 0.000}
{"conformer": "2", "shape": "C1-C2-C3-O4 -1°; C2-C3-N5-C6 180°; C3-N5-C6-C7 -179°; C9-C10-C11-C12 61°", "relative_energy_ev": 0.013}
{"conformer": "3", "shape": "C1-C2-C3-O4 0°; C2-C3-N5-C6 180°; C3-N5-C6-C7 0°; C9-C10-C11-C12 -62°", "relative_energy_ev": 0.017}
{"conformer": "4", "shape": "C1-C2-C3-O4 0°; C2-C3-N5-C6 180°; C3-N5-C6-C7 0°; C9-C10-C11-C12 118°", "relative_energy_ev": 0.018}

## N/C=C/n1cc2c(c1)C[C@@H](NCCSC1CCCC1)CC2

{"conformer": "1", "shape": "H22-N1-C2-C3 143°; C2-C3-N4-C5 147°; C9-C10-N11-C12 -67°; C10-N11-C12-C13 -166°; N11-C12-C13-S14 60°", "relative_energy_ev": 0.000}
{"conformer": "2", "shape": "H22-N1-C2-C3 142°; C2-C3-N4-C5 -30°; C9-C10-N11-C12 -161°; C10-N11-C12-C13 170°; N11-C12-C13-S14 -59°", "relative_energy_ev": 0.007}
{"conformer": "3", "shape": "H22-N1-C2-C3 15°; C2-C3-N4-C5 -30°; C9-C10-N11-C12 -160°; C10-N11-C12-C13 173°; N11-C12-C13-S14 -60°", "relative_energy_ev": 0.010}
{"conformer": "4", "shape": "H22-N1-C2-C3 -15°; C2-C3-N4-C5 31°; C9-C10-N11-C12 -163°; C10-N11-C12-C13 168°; N11-C12-C13-S14 -68°", "relative_energy_ev": 0.048}
{"conformer": "5", "shape": "H22-N1-C2-C3 -142°; C2-C3-N4-C5 31°; C9-C10-N11-C12 -164°; C10-N11-C12-C13 168°; N11-C12-C13-S14 -69°", "relative_energy_ev": 0.060}

## N/C=C\n1cc2c(c1)C[C@@H](NCCSC1CCCC1)CC2

{"conformer": "1", "shape": "H22-N1-C2-C3 -20°; C2-C3-N4-C5 137°; C9-C10-N11-C12 -165°; C10-N11-C12-C13 -170°; N11-C12-C13-S14 61°", "relative_energy_ev": 0.000}
{"conformer": "2", "shape": "H22-N1-C2-C3 151°; C2-C3-N4-C5 -136°; C9-C10-N11-C12 -61°; C10-N11-C12-C13 178°; N11-C12-C13-S14 -61°", "relative_energy_ev": 0.007}
{"conformer": "3", "shape": "H22-N1-C2-C3 -151°; C2-C3-N4-C5 136°; C9-C10-N11-C12 -159°; C10-N11-C12-C13 -178°; N11-C12-C13-S14 179°", "relative_energy_ev": 0.073}
{"conformer": "4", "shape": "H22-N1-C2-C3 -151°; C2-C3-N4-C5 137°; C9-C10-N11-C12 -56°; C10-N11-C12-C13 -172°; N11-C12-C13-S14 -179°", "relative_energy_ev": 0.075}
{"conformer": "5", "shape": "H22-N1-C2-C3 -21°; C2-C3-N4-C5 137°; C9-C10-N11-C12 -169°; C10-N11-C12-C13 180°; N11-C12-C13-S14 -176°", "relative_energy_ev": 0.076}

## C=C[C@@H](OC/C=C/C(C)=O)C(C)(C)C

{"conformer": "1", "shape": "C1-C2-C3-O4 122°; C2-C3-O4-C5 -74°; C3-O4-C5-C6 177°; O4-C5-C6-C7 -2°; C6-C7-C8-C9 180°", "relative_energy_ev": 0.000}
{"conformer": "2", "shape": "C1-C2-C3-O4 121°; C2-C3-O4-C5 -73°; C3-O4-C5-C6 -72°; O4-C5-C6-C7 126°; C6-C7-C8-C9 -1°", "relative_energy_ev": 0.002}
{"conformer": "3", "shape": "C1-C2-C3-O4 122°; C2-C3-O4-C5 -74°; C3-O4-C5-C6 177°; O4-C5-C6-C7 -3°; C6-C7-C8-C9 -2°", "relative_energy_ev": 0.003}
{"conformer": "4", "shape": "C1-C2-C3-O4 -14°; C2-C3-O4-C5 -80°; C3-O4-C5-C6 173°; O4-C5-C6-C7 -2°; C6-C7-C8-C9 179°", "relative_energy_ev": 0.009}
{"conformer": "5", "shape": "C1-C2-C3-O4 122°; C2-C3-O4-C5 -75°; C3-O4-C5-C6 177°; O4-C5-C6-C7 124°; C6-C7-C8-C9 -1°", "relative_energy_ev": 0.031}